**Computed bonds broken and formed (gas phase, 298.15 K, bond dissociation enthalpies in kcal/mol, machine-learned potential, ±0.6 kcal/mol)**

COC(=O)c1c[nH]c(S)n1 + chlorine (ClCl) → COC(=O)c1nc(S)[nH]c1Cl + hydrogen chloride (Cl): ΔH -24.2 kcal/mol
  broken: C-H in COC(=O)c1c[nH]c(S)n1 121.9, Cl-Cl in chlorine (ClCl) 57.8
  formed: C-Cl in COC(=O)c1nc(S)[nH]c1Cl 100.9, H-Cl in hydrogen chloride (Cl) 103.0

COC(=O)c1nc(C(C)=O)c[nH]1 + hydrogen sulfide (S) → COC(=O)S + CC(=O)c1c[nH]cn1: ΔH 6.6 kcal/mol
  broken: C-C in COC(=O)c1nc(C(C)=O)c[nH]1 112.0, S-H in hydrogen sulfide (S) 90.9
  formed: C-S in COC(=O)S 79.3, C-H in CC(=O)c1c[nH]cn1 117.0